# Reaction thermochemistry (calculated, gas phase, 298.15 K, ±0.03 eV)

reaction,type,ΔH (eV),ΔG (eV),log10 K
C#CC(C)CCC#N + methane (C) ⇌ ethylacetylene (C#CCC) + CCCC#N,exchange of groups with methane,0.185,0.087,-1.5
C#CC(C)CCC#N + chlorine (ClCl) ⇌ C#CC(C)(Cl)CCC#N + hydrogen chloride (Cl),chlorination of a saturated carbon,-1.230,-1.201,20.3
C#CC(C)CCC(=O)OC + methane (C) ⇌ C#CC(C)CC + methyl acetate (COC(C)=O),exchange of groups with methane,0.146,0.013,-0.2
C#CC(C)CCC(=O)OC + chlorine (ClCl) ⇌ C#CC(C)CC(Cl)C(=O)OC + hydrogen chloride (Cl),chlorination of a saturated carbon,-1.136,-1.111,18.8
C#CC(C)CCCc1ccccc1 + hydrogen ([H][H]) ⇌ C=CC(C)CCCc1ccccc1,hydrogenation of the C#C bond to C=C,-1.729,-1.344,22.7
C#CC(C)CCCc1ccccc1 + chlorine (ClCl) ⇌ C#CC(C)CCCc1ccccc1Cl + hydrogen chloride (Cl),chlorination of the aromatic ring,-1.296,-1.277,21.6
C#CC(C)CCF + chlorine (ClCl) ⇌ C#CC(C)C(Cl)CF + hydrogen chloride (Cl),chlorination of a saturated carbon,-1.251,-1.217,20.6
C#CC(C)CCF + chlorine (ClCl) ⇌ C#CC(C)CC(F)Cl + hydrogen chloride (Cl),chlorination of a saturated carbon,-1.359,-1.332,22.5
C#CC(C)CCS + methane (C) ⇌ propyne (C#CC) + CCCCS,exchange of groups with methane,0.169,0.095,-1.6
C#CC(C)CCS + hydrogen ([H][H]) ⇌ C=CC(C)CCS,hydrogenation of the C#C bond to C=C,-1.741,-1.351,22.8
C#CC(C)CCS(C)(=O)=O + chlorine (ClCl) ⇌ C#CC(C)CCS(=O)(=O)CCl + hydrogen chloride (Cl),chlorination of a saturated carbon,-1.004,-0.961,16.2
C#CC(C)CCS(C)(=O)=O + methane (C) ⇌ acetylene (C#C) + CC(C)CCS(C)(=O)=O,exchange of groups with methane,0.313,0.311,-5.3
C#CC(C)CCSC + hydrogen peroxide (OO) ⇌ C#CC(C)CCS(C)=O + water (O),oxidation of the sulfur atom with hydrogen peroxide,-2.301,-2.231,37.7
C#CC(C)CCSC + chlorine (ClCl) ⇌ C#CC(CCl)CCSC + hydrogen chloride (Cl),chlorination of a saturated carbon,-1.235,-1.203,20.3
C#CC(C)CC[N+](=O)[O-] + chlorine (ClCl) ⇌ C#CC(C)(Cl)CC[N+](=O)[O-] + hydrogen chloride (Cl),chlorination of a saturated carbon,-1.195,-1.170,19.8
C#CC(C)CC[N+](=O)[O-] + methane (C) ⇌ acetylene (C#C) + CC(C)CC[N+](=O)[O-],exchange of groups with methane,0.297,0.295,-5.0